**Ladder of single atoms of C and N, C9N8, computed**

Start (Å):
C 0.02 -0.01 0.01
N 0.01 1.33 0.04
N 0.05 2.70 0.02
C -0.02 3.79 -0.07
C -0.03 5.17 -0.10
C 0.00 6.32 0.13
C -0.04 7.67 0.08
N 2.61 0.08 -0.00
C 2.78 1.22 -0.03
N 2.65 2.48 -0.05
N 2.72 3.78 0.10
N 2.64 5.13 0.11
C 2.68 6.48 -0.10
N 2.66 7.68 0.04
N 1.35 1.42 0.05
C 1.35 3.98 0.06
C 1.32 6.51 -0.06

Relaxed: C9N8
Energy released: 943 kcal/mol, ±2%

Relaxed positions (Å):
C -1.39 3.32 -0.15
N -2.39 2.74 -0.23
N 0.93 2.08 -0.22
C 1.02 3.47 -0.09
C -0.20 4.12 -0.05
C -0.39 5.53 0.09
C -1.29 6.65 0.24
N 5.12 0.36 0.09
C 4.22 1.08 0.04
N 3.16 1.93 -0.01
N 3.42 3.24 0.01
N 2.66 5.36 -0.05
C 2.07 6.37 0.17
N 1.36 7.39 0.34
N 1.93 1.33 -0.18
C 2.38 4.02 -0.02
C 0.12 6.75 0.24

Heated to 2200 K, 1.5 ps at each temperature: C9N6 and N2

---

**Ladder of single atoms of Cl and Na, Na8Cl8**

Start (Å):
Na (0.01, 2.62, 0.03); Na (0.06, 5.34, 0.05); Na (0.03, 8.00, 0.00); Na (0.06, 10.54, 0.05); Na (0.07, 13.36, 0.01); Na (-0.04, 16.09, 0.01); Cl (5.47, -0.03, 0.12); Cl (5.52, 2.56, -0.05); Cl (5.57, 5.28, -0.03); Cl (5.61, 8.00, 0.08); Cl (5.50, 10.74, 0.02); Cl (5.57, 13.30, -0.02); Cl (5.58, 16.05, 0.10); Na (2.73, 3.03, -0.01); Cl (2.77, 8.33, -0.05); Na (2.88, 13.56, 0.11)

Relaxed: Na8Cl8
Energy released: 2800 kJ/mol, ±2%